Calculated electron affinities of radicals (gas phase, 298.15 K, ±0.02 eV)

radical: anion; electron affinity (eV)
CN(C)N1CCOC(C[NH])C1: CN(C)N1CCOC(C[NH-])C1; 0.927
O=C1[CH]CCCN1c1ccccc1: O=C1[CH-]CCCN1c1ccccc1; 1.666
[CH2]C(=O)Nc1ncccc1SC: [CH2-]C(=O)Nc1ncccc1SC; 1.953
CS(=O)(=O)[C]1CCN(C#N)CC1: CS(=O)(=O)[C-]1CCN(C#N)CC1; 2.404
[CH2]C(=O)Oc1nc(OC)co1: [CH2-]C(=O)Oc1nc(OC)co1; 2.493
[CH2]S(=O)(=O)C1CCN(C#N)CC1: [CH2-]S(=O)(=O)C1CCN(C#N)CC1; 2.707
CSc1cccnc1[N]C(C)=O: CSc1cccnc1[N-]C(C)=O; 2.814
N=C([O])CB(O)O: N=C([O-])CB(O)O; 3.396
[C]#Cc1cccnc1C(C)(C)C: [C-]#Cc1cccnc1C(C)(C)C; 3.455
N=C(O)CB([O])O: N=C(O)CB([O-])O; 4.029
N#Cc1ccc(C([O])=O)s1: N#Cc1ccc(C(=O)[O-])s1; 4.324